Geometry, computed (isolated molecules, Å, at the energy minimum)

27
C9H16O2
H 0.208 -0.875 -2.940
C -1.626 0.614 -1.588
H 0.929 -0.940 0.157
C 2.329 0.415 1.942
H -2.549 -1.808 -0.678
C 1.672 1.513 1.212
C 0.316 1.048 0.666
H -2.089 -0.808 0.703
C -0.380 -1.445 -2.219
H 0.230 -2.280 -1.870
O -0.531 0.752 1.770
H -2.461 0.254 -2.191
C -1.703 -1.402 -0.122
C -0.821 -0.566 -1.050
H 1.161 0.259 -1.098
H 3.254 -1.296 3.107
H 0.762 2.435 2.621
O 1.497 2.646 2.035
H -1.010 1.257 -2.219
C 0.455 -0.086 -0.335
C 2.803 -0.505 2.562
H 2.308 1.827 0.384
H -0.192 -0.047 2.186
H -0.134 1.921 0.194
H -2.038 1.217 -0.779
H -1.141 -2.244 0.288
H -1.247 -1.856 -2.738
SMILES: C#C[C@H](O)[C@H](O)CC(C)(C)C